Computed bond strengths (gas phase, 298.15 K, ±0.03 eV):

CS(=O)(=O)c1cccc(C(=O)OC[N+](=O)[O-])c1:

bond	radicals formed	bond dissociation enthalpy (eV)
C-N	[CH2]OC(=O)c1cccc(S(C)(=O)=O)c1 + O=[N+][O-]	2.528
C-S	[CH3] (methyl radical) + O=C(OC[N+](=O)[O-])c1cccc([S](=O)=O)c1	3.141
C-S	C[S](=O)=O + O=C(OC[N+](=O)[O-])c1c[c]ccc1	3.573
C-O	CS(=O)(=O)c1cccc(C([O])=O)c1 + [CH2][N+](=O)[O-]	3.829
C-H	CS(=O)(=O)c1cccc(C(=O)O[CH][N+](=O)[O-])c1 + [H] (hydrogen atom)	4.251
C-O	CS(=O)(=O)c1cccc([C]=O)c1 + [O]C[N+](=O)[O-]	4.328
C-H	[CH2]S(=O)(=O)c1cccc(C(=O)OC[N+](=O)[O-])c1 + [H] (hydrogen atom)	4.529
C-C	CS(=O)(=O)c1c[c]ccc1 + O=[C]OC[N+](=O)[O-]	4.796
C-H	CS(=O)(=O)c1c[c]cc(C(=O)OC[N+](=O)[O-])c1 + [H] (hydrogen atom)	4.935
C-H	CS(=O)(=O)c1cc[c]c(C(=O)OC[N+](=O)[O-])c1 + [H] (hydrogen atom)	4.971
C-H	CS(=O)(=O)c1[c]ccc(C(=O)OC[N+](=O)[O-])c1 + [H] (hydrogen atom)	4.978
C-H	CS(=O)(=O)c1[c]c(C(=O)OC[N+](=O)[O-])ccc1 + [H] (hydrogen atom)	5.004

CSCOC(=O)c1cccc(-c2ccccc2)c1:

bond	radicals formed	bond dissociation enthalpy (eV)
C-S	C[S] + [CH2]OC(=O)c1cccc(-c2ccccc2)c1	3.118
C-S	[CH3] (methyl radical) + O=C(OC[S])c1cccc(-c2ccccc2)c1	3.194
C-O	[CH2]SC + [O]C(=O)c1cccc(-c2ccccc2)c1	3.511
C-H	CS[CH]OC(=O)c1cccc(-c2ccccc2)c1 + [H] (hydrogen atom)	4.093
C-H	[CH2]SCOC(=O)c1cccc(-c2ccccc2)c1 + [H] (hydrogen atom)	4.108
C-O	CSC[O] + O=[C]c1cccc(-c2ccccc2)c1	4.235
C-C	CSCO[C]=O + [c]1cccc(-c2ccccc2)c1	4.667
C-H	CSCOC(=O)c1cccc(-c2[c]cccc2)c1 + [H] (hydrogen atom)	4.876
C-H	CSCOC(=O)c1cc[c]c(-c2ccccc2)c1 + [H] (hydrogen atom)	4.884
C-H	CSCOC(=O)c1cccc(-c2c[c]ccc2)c1 + [H] (hydrogen atom)	4.886
C-H	CSCOC(=O)c1c[c]cc(-c2ccccc2)c1 + [H] (hydrogen atom)	4.898
C-H	CSCOC(=O)c1cccc(-c2cc[c]cc2)c1 + [H] (hydrogen atom)	4.901
C-H	CSCOC(=O)c1[c]c(-c2ccccc2)ccc1 + [H] (hydrogen atom)	4.915
C-H	CSCOC(=O)c1[c]ccc(-c2ccccc2)c1 + [H] (hydrogen atom)	4.952
C-C	CSCOC(=O)c1c[c]ccc1 + [c]1ccccc1 (phenyl radical)	5.128

CSCOC(=O)c1cccc(Br)c1:

bond	radicals formed	bond dissociation enthalpy (eV)
C-S	C[S] + [CH2]OC(=O)c1cccc(Br)c1	3.129
C-S	[CH3] (methyl radical) + O=C(OC[S])c1cccc(Br)c1	3.204
C-O	[CH2]SC + [O]C(=O)c1cccc(Br)c1	3.548
C-Br	CSCOC(=O)c1c[c]ccc1 + [Br] (bromine atom)	3.552
C-H	CS[CH]OC(=O)c1cccc(Br)c1 + [H] (hydrogen atom)	4.099
C-H	[CH2]SCOC(=O)c1cccc(Br)c1 + [H] (hydrogen atom)	4.156
C-O	CSC[O] + O=[C]c1cccc(Br)c1	4.253
C-C	CSCO[C]=O + Brc1c[c]ccc1	4.650
C-H	CSCOC(=O)c1c[c]cc(Br)c1 + [H] (hydrogen atom)	4.907
C-H	CSCOC(=O)c1cc[c]c(Br)c1 + [H] (hydrogen atom)	4.951
C-H	CSCOC(=O)c1[c]c(Br)ccc1 + [H] (hydrogen atom)	4.982
C-H	CSCOC(=O)c1[c]ccc(Br)c1 + [H] (hydrogen atom)	4.994

CSCOC(=O)c1cccc(C#N)c1:

bond	radicals formed	bond dissociation enthalpy (eV)
C-S	C[S] + [CH2]OC(=O)c1cccc(C#N)c1	3.120
C-S	[CH3] (methyl radical) + N#Cc1cccc(C(=O)OC[S])c1	3.194
C-O	[CH2]SC + N#Cc1cccc(C([O])=O)c1	3.566
C-H	CS[CH]OC(=O)c1cccc(C#N)c1 + [H] (hydrogen atom)	4.090
C-H	[CH2]SCOC(=O)c1cccc(C#N)c1 + [H] (hydrogen atom)	4.150
C-O	CSC[O] + N#Cc1cccc([C]=O)c1	4.264
C-C	CSCO[C]=O + N#Cc1c[c]ccc1	4.646
C-H	CSCOC(=O)c1c[c]cc(C#N)c1 + [H] (hydrogen atom)	4.931
C-H	CSCOC(=O)c1[c]ccc(C#N)c1 + [H] (hydrogen atom)	4.961
C-H	CSCOC(=O)c1cc[c]c(C#N)c1 + [H] (hydrogen atom)	4.975
C-H	CSCOC(=O)c1[c]c(C#N)ccc1 + [H] (hydrogen atom)	5.029
C-C	CSCOC(=O)c1c[c]ccc1 + [C]#N	5.758

CSCOC(=O)c1cccc(C(C)C)c1:

bond	radicals formed	bond dissociation enthalpy (eV)
C-S	C[S] + [CH2]OC(=O)c1cccc(C(C)C)c1	3.096
C-S	[CH3] (methyl radical) + CC(C)c1cccc(C(=O)OC[S])c1	3.173
C-C	C[CH]c1cccc(C(=O)OCSC)c1 + [CH3] (methyl radical)	3.333
C-O	[CH2]SC + CC(C)c1cccc(C([O])=O)c1	3.483
C-H	CSCOC(=O)c1cccc([C](C)C)c1 + [H] (hydrogen atom)	3.753
C-H	CS[CH]OC(=O)c1cccc(C(C)C)c1 + [H] (hydrogen atom)	4.069
C-H	[CH2]SCOC(=O)c1cccc(C(C)C)c1 + [H] (hydrogen atom)	4.124
C-O	CSC[O] + CC(C)c1cccc([C]=O)c1	4.209
C-C	CSCOC(=O)c1c[c]ccc1 + C[CH]C (isopropyl radical)	4.372
C-H	[CH2]C(C)c1cccc(C(=O)OCSC)c1 + [H] (hydrogen atom)	4.394
C-C	CSCO[C]=O + CC(C)c1c[c]ccc1	4.650
C-H	CSCOC(=O)c1cc[c]c(C(C)C)c1 + [H] (hydrogen atom)	4.866
C-H	CSCOC(=O)c1c[c]cc(C(C)C)c1 + [H] (hydrogen atom)	4.875
C-H	CSCOC(=O)c1[c]c(C(C)C)ccc1 + [H] (hydrogen atom)	4.883
C-H	CSCOC(=O)c1[c]ccc(C(C)C)c1 + [H] (hydrogen atom)	4.945

CSCOC(=O)c1cccc(C(N)=O)c1:

bond	radicals formed	bond dissociation enthalpy (eV)
C-S	C[S] + [CH2]OC(=O)c1cccc(C(N)=O)c1	3.117
C-S	[CH3] (methyl radical) + NC(=O)c1cccc(C(=O)OC[S])c1	3.177
C-O	[CH2]SC + NC(=O)c1cccc(C([O])=O)c1	3.523
C-H	CS[CH]OC(=O)c1cccc(C(N)=O)c1 + [H] (hydrogen atom)	4.077
C-H	[CH2]SCOC(=O)c1cccc(C(N)=O)c1 + [H] (hydrogen atom)	4.119
C-O	CSC[O] + NC(=O)c1cccc([C]=O)c1	4.233
C-N	CSCOC(=O)c1cccc([C]=O)c1 + [NH2] (amino radical)	4.260
C-C	CSCOC(=O)c1c[c]ccc1 + N[C]=O	4.354
C-C	CSCO[C]=O + NC(=O)c1c[c]ccc1	4.661
C-H	CSCOC(=O)c1cc[c]c(C(N)=O)c1 + [H] (hydrogen atom)	4.808
N-H	CSCOC(=O)c1cccc(C([NH])=O)c1 + [H] (hydrogen atom)	4.821
C-H	CSCOC(=O)c1[c]c(C(N)=O)ccc1 + [H] (hydrogen atom)	4.853
C-H	CSCOC(=O)c1c[c]cc(C(N)=O)c1 + [H] (hydrogen atom)	4.910
C-H	CSCOC(=O)c1[c]ccc(C(N)=O)c1 + [H] (hydrogen atom)	4.948

CSCOC(=O)c1cccc(C)c1:

bond	radicals formed	bond dissociation enthalpy (eV)
C-S	C[S] + [CH2]OC(=O)c1cccc(C)c1	3.115
C-S	[CH3] (methyl radical) + Cc1cccc(C(=O)OC[S])c1	3.192
C-O	[CH2]SC + Cc1cccc(C([O])=O)c1	3.502
C-H	[CH2]c1cccc(C(=O)OCSC)c1 + [H] (hydrogen atom)	3.900
C-H	CS[CH]OC(=O)c1cccc(C)c1 + [H] (hydrogen atom)	4.090
C-H	[CH2]SCOC(=O)c1cccc(C)c1 + [H] (hydrogen atom)	4.144
C-O	CSC[O] + Cc1cccc([C]=O)c1	4.225
C-C	CSCOC(=O)c1c[c]ccc1 + [CH3] (methyl radical)	4.491
C-C	CSCO[C]=O + Cc1c[c]ccc1	4.664
C-H	CSCOC(=O)c1cc[c]c(C)c1 + [H] (hydrogen atom)	4.886
C-H	CSCOC(=O)c1c[c]cc(C)c1 + [H] (hydrogen atom)	4.893
C-H	CSCOC(=O)c1[c]c(C)ccc1 + [H] (hydrogen atom)	4.949
C-H	CSCOC(=O)c1[c]ccc(C)c1 + [H] (hydrogen atom)	4.949

CSCOC(=O)c1cccc(C2CC2)c1:

bond	radicals formed	bond dissociation enthalpy (eV)
C-S	C[S] + [CH2]OC(=O)c1cccc(C2CC2)c1	3.093
C-S	[CH3] (methyl radical) + O=C(OC[S])c1cccc(C2CC2)c1	3.171
C-O	[CH2]SC + [O]C(=O)c1cccc(C2CC2)c1	3.483
C-H	CS[CH]OC(=O)c1cccc(C2CC2)c1 + [H] (hydrogen atom)	4.067
C-H	[CH2]SCOC(=O)c1cccc(C2CC2)c1 + [H] (hydrogen atom)	4.123
C-O	CSC[O] + O=[C]c1cccc(C2CC2)c1	4.207
C-H	CSCOC(=O)c1cccc([C]2CC2)c1 + [H] (hydrogen atom)	4.236
C-C	CSCO[C]=O + [c]1cccc(C2CC2)c1	4.654
C-H	CSCOC(=O)c1cccc(C2[CH]C2)c1 + [H] (hydrogen atom)	4.704
C-H	CSCOC(=O)c1cc[c]c(C2CC2)c1 + [H] (hydrogen atom)	4.876
C-C	CSCOC(=O)c1c[c]ccc1 + [CH]1CC1	4.887
C-H	CSCOC(=O)c1c[c]cc(C2CC2)c1 + [H] (hydrogen atom)	4.892
C-H	CSCOC(=O)c1[c]c(C2CC2)ccc1 + [H] (hydrogen atom)	4.907
C-H	CSCOC(=O)c1[c]ccc(C2CC2)c1 + [H] (hydrogen atom)	4.952